Computed proton affinities of C=CC=CC(=O)Cc1ccccc1 (gas phase, 298.15 K, machine-learned potential, ±0.6 kcal/mol):

| ion formed | atom | proton affinity (kcal/mol) |
| --- | --- | --- |
| C=CC=CC(=[OH+])Cc1ccccc1 | O | 212.1 |